**Computed effects of one substituent (gas phase, 298.15 K, ±0.4 kcal/mol)**

Bond dissociation enthalpy

substituent,molecule,product,bond dissociation enthalpy (kcal/mol)
ethynyl,C#CCCCCN,C#C[CH]CCCN + [H],89.3
methylsulfonyl,CS(=O)(=O)CCCCN,CS(=O)(=O)[CH]CCCN + [H],98.6
chloro,NCCCCCl,NCCC[CH]Cl + [H],97.7
acetoxy,CC(=O)OCCCCN,CC(=O)O[CH]CCCN + [H],98.0
formyl,NCCCCC=O,NCCC[CH]C=O + [H],89.0
tert-butyl,CC(C)(C)CCCCN,CC(C)(C)[CH]CCCN + [H],99.2
phenyl,NCCCCc1ccccc1,NCCC[CH]c1ccccc1 + [H],87.9
mercapto,NCCCCS,NCCC[CH]S + [H],94.0
amino,NCCCCN,N[CH]CCCN + [H],91.0
trifluoromethyl,NCCCCC(F)(F)F,NCCC[CH]C(F)(F)F + [H],101.6
ethyl,CCCCCCN,CC[CH]CCCN + [H],99.0
acetamido,CC(=O)NCCCCN,CC(=O)N[CH]CCCN + [H],90.6

substituent,molecule,product,bond dissociation enthalpy (kcal/mol)
carboxy,O=C(O)c1cccc(C(F)(F)F)c1,O=C(O)c1[c]ccc(C(F)(F)F)c1 + [H],114.5
acetoxy,CC(=O)Oc1cccc(C(F)(F)F)c1,CC(=O)Oc1[c]ccc(C(F)(F)F)c1 + [H],115.1
phenyl,FC(F)(F)c1cccc(-c2ccccc2)c1,FC(F)(F)c1cc[c]c(-c2ccccc2)c1 + [H],112.9
ethynyl,C#Cc1cccc(C(F)(F)F)c1,C#Cc1[c]ccc(C(F)(F)F)c1 + [H],114.4
vinyl,C=Cc1cccc(C(F)(F)F)c1,C=Cc1[c]ccc(C(F)(F)F)c1 + [H],112.6
isopropyl,CC(C)c1cccc(C(F)(F)F)c1,CC(C)c1[c]ccc(C(F)(F)F)c1 + [H],112.4
fluoro,Fc1cccc(C(F)(F)F)c1,Fc1[c]ccc(C(F)(F)F)c1 + [H],115.7
bromo,FC(F)(F)c1cccc(Br)c1,FC(F)(F)c1cc[c]c(Br)c1 + [H],114.4
acetyl,CC(=O)c1cccc(C(F)(F)F)c1,CC(=O)c1[c]ccc(C(F)(F)F)c1 + [H],112.6
acetamido,CC(=O)Nc1cccc(C(F)(F)F)c1,CC(=O)Nc1[c]ccc(C(F)(F)F)c1 + [H],113.6
methyl,Cc1cccc(C(F)(F)F)c1,Cc1[c]ccc(C(F)(F)F)c1 + [H],112.8
dimethylamino,CN(C)c1cccc(C(F)(F)F)c1,CN(C)c1[c]ccc(C(F)(F)F)c1 + [H],111.5

Loss of hydrogen from the alcohol

substituent,molecule,product,reaction enthalpy (kcal/mol)
mercapto,C#CCC(O)S,C#CCC(=O)S + [H][H],11.1
aminomethyl,C#CCC(O)CN,C#CCC(=O)CN + [H][H],18.0
methyl,C#CCC(C)O,C#CCC(C)=O + [H][H],16.4
2-furyl,C#CCC(O)c1ccco1,C#CCC(=O)c1ccco1 + [H][H],14.9
vinyl,C#CCC(O)C=C,C#CCC(=O)C=C + [H][H],15.5
hydroxy,C#CCC(O)O,C#CCC(=O)O + [H][H],4.9
4-chlorophenyl,C#CCC(O)c1ccc(Cl)cc1,C#CCC(=O)c1ccc(Cl)cc1 + [H][H],15.2
chloro,C#CCC(O)Cl,C#CCC(=O)Cl + [H][H],13.9
silyl,C#CCC(O)[SiH3],C#CCC(=O)[SiH3] + [H][H],19.4
propargyl,C#CCC(O)CC#C,C#CCC(=O)CC#C + [H][H],18.6
acetamido,C#CCC(O)NC(C)=O,C#CCC(=O)NC(C)=O + [H][H],9.8
trimethylsilyl,C#CCC(O)[Si](C)(C)C,C#CCC(=O)[Si](C)(C)C + [H][H],18.6